# Reaction thermochemistry, computed (gas phase, 298.15 K, machine-learned potential, ±3 kJ/mol)

reaction: type; heat of reaction (kJ/mol); Gibbs energy of reaction (kJ/mol)
COC(=O)CC(=O)COC(C)=O + methanol (CO) = COC(=O)CC(O)(COC(C)=O)OC: addition of methanol to the carbonyl group; -56; -1
COC(=O)CC(=O)COP(=O)(O)O + methanol (CO) = COC(=O)CC(O)(COP(=O)(O)O)OC: addition of methanol to the carbonyl group; -46; 12
COC(=O)CC(=O)COS(C)(=O)=O + hydrogen cyanide (C#N) = COC(=O)CC(O)(C#N)COS(C)(=O)=O: addition of hydrogen cyanide to the carbonyl group; -52; -6
COC(=O)CC(=O)CP(C)C + methane (C) = CCP(C)C + COC(=O)CC=O: exchange of groups with methane; 51; 37
COC(=O)CC(=O)C[N+](=O)[O-] + methane (C) = COC(=O)CC(C)=O + nitromethane (C[N+](=O)[O-]): exchange of groups with methane; -1; -16
COC(=O)CC(=O)C[Si](C)(C)C + methylamine (CN) = CN=C(CC(=O)OC)C[Si](C)(C)C + water (O): imine formation with methylamine; 2; 7
COCC(=O)CC#N + hydrogen cyanide (C#N) = COCC(O)(C#N)CC#N: addition of hydrogen cyanide to the carbonyl group; -53; -5
COCC(=O)CC(C)(C)C + methane (C) = CC(=O)CC(C)(C)C + dimethyl ether (COC): exchange of groups with methane; 13; 6
COCC(=O)CC(C)C + methylamine (CN) = CN=C(COC)CC(C)C + water (O): imine formation with methylamine; -2; 5
COCC(=O)CC(F)(F)F + methanol (CO) = COCC(O)(CC(F)(F)F)OC: addition of methanol to the carbonyl group; -47; 10
COCC(=O)CCN + methylamine (CN) = CN=C(CCN)COC + water (O): imine formation with methylamine; 5; 10
COCC(=O)COP(=O)(O)O + methylamine (CN) = CN=C(COC)COP(=O)(O)O + water (O): imine formation with methylamine; -9; -2